# Calculated geometry (isolated molecules, Å, at the energy minimum)

## CO[C@@]12CCC[C@@]1(S(C)(=O)=O)CCN2, C9H17NO3S

31
CO[C@@]12CCC[C@@]1(S(C)(=O)=O)CCN2
O 1.5439 0.9904 2.7136
C 0.3294 0.6422 0.4539
H -2.8106 0.2458 0.1583
O -0.7795 0.6279 -1.5948
C -1.9588 -0.0858 0.7541
H -0.5912 -0.7296 3.1244
S 1.2852 -0.1067 1.8209
H 1.5592 -1.5925 -0.7299
H -2.4627 -0.4484 -2.1811
H 3.0020 0.2275 -1.0643
C 1.3698 1.4808 -0.2998
H 0.9136 -1.6022 3.5006
C -1.5476 -0.0068 -2.5892
N -1.1327 -1.0853 0.0268
H -0.0379 -2.0527 2.0424
H -1.8292 0.7612 -3.3041
C -0.1573 -0.2930 -0.6542
H -0.9867 -0.7847 -3.1140
O 2.3992 -0.8488 1.2995
H 2.1207 1.9062 0.3618
C -1.0080 1.1198 1.0262
H -1.3434 1.9964 0.4799
H -1.6852 -1.6709 -0.5835
C 1.0990 -0.8071 -1.3209
H -0.9450 1.3789 2.0803
H 1.9838 0.9287 -2.3202
H -2.3418 -0.5310 1.6712
C 1.9790 0.4774 -1.3305
H 0.9125 -1.1839 -2.3244
C 0.2636 -1.2485 2.7027
H 0.8568 2.2945 -0.8056

Rotational constants (GHz): 1.071, 0.613, 0.511

## CO[C@@]12CCC[C@]1(S(C)(=O)=O)CCN2, C9H17NO3S

31
CO[C@@]12CCC[C@]1(S(C)(=O)=O)CCN2
H -0.4010 -3.8244 -0.9468
C 0.6295 -0.2025 -0.4827
H -2.2418 0.1181 2.4626
H -0.9230 2.1257 -2.2694
S 0.8480 -1.9875 -0.4258
H 1.5739 2.2896 0.9858
H 0.9966 0.2371 -2.5933
C -2.5573 0.0065 1.4230
C 0.3244 0.7074 1.7663
H -1.4571 -2.4789 -0.3976
O 1.0315 -2.3697 0.9465
H 0.6566 2.3857 -1.5210
H -0.6625 -0.2595 -2.2149
C -0.2202 1.7306 -1.5374
H 0.4564 -0.2286 2.3088
H -0.6958 2.4467 0.3497
H -0.2046 1.4167 2.4031
C -0.4252 0.4077 0.4734
C 0.2000 0.3023 -1.8566
C 1.6636 1.2370 1.2588
C 1.9779 0.3877 0.0132
H -0.7767 -2.4916 -2.0639
H 2.6653 -0.4163 0.2681
O -1.5057 -0.4887 0.6176
H -2.9179 0.9629 1.0426
O 1.8872 -2.2779 -1.3772
H 2.4488 1.1633 2.0077
H -3.3571 -0.7267 1.3751
H 2.4498 0.9663 -0.7792
C -0.6212 -2.7615 -1.0243
N -0.8422 1.6227 -0.2122

Rotational constants (GHz): 0.888, 0.621, 0.560

## CO[C@@]12CCC[C@@H]1[C@@H](CCC[C@@]1(C(=O)S(C)(=O)=O)CCSC1)ON2, C16H27NO5S2

51
CO[C@@]12CCC[C@@H]1[C@@H](CCC[C@@]1(C(=O)S(C)(=O)=O)CCSC1)ON2
H -3.8447 3.0730 -0.1763
C -0.0685 -2.7555 -0.4627
H 2.2839 -1.6112 0.3559
H -0.1747 4.3604 -0.3056
O 1.1090 -3.7927 1.7510
H 1.1180 0.2737 -1.7482
H 2.1426 -4.2756 -0.2460
C -1.2333 2.8039 0.4431
H -0.6214 2.1307 3.2925
O 0.0857 -1.5363 1.9008
H 3.0265 -3.6271 -1.6409
H 0.2419 -0.1932 -0.3134
N -0.5613 3.4877 -0.6650
H -2.1777 4.7273 0.9341
H 0.0761 -1.6048 -2.8648
O 0.5700 2.6762 -0.9655
H -1.5640 -4.5788 1.3127
H 2.9342 -1.3028 -1.2413
H -0.6954 -3.8179 -3.2333
S 1.1624 -5.0229 -2.3081
C -1.4934 -3.6090 1.7961
H 0.0833 4.7650 1.9300
O -1.1827 -2.7960 -0.9035
S 0.0603 -2.8804 1.3918
C 1.2098 -2.5568 -1.2593
H 2.8831 1.3170 -0.4361
H 1.7110 3.0753 0.7074
C -3.2111 2.4360 -0.7993
C 1.9621 1.0289 0.0754
H -1.4697 -3.7171 2.8784
O -2.1556 1.8669 -0.0463
C 2.0024 -1.3797 -0.6743
H -3.8034 1.6058 -1.1722
C 2.0375 -3.8502 -1.2399
H -2.2943 -2.9483 1.4832
C -0.6427 4.0886 2.3887
H -0.3773 0.9880 1.2628
H 2.2468 0.6423 1.0578
C -1.8038 3.8295 1.4272
H -2.8242 3.0180 -1.6349
C 0.3824 -3.7060 -3.3103
C 1.1001 2.2569 0.2987
H 0.6793 -3.8151 -4.3500
C -0.1227 2.0426 1.1946
C 0.8436 -2.3658 -2.7341
C 1.2465 -0.0572 -0.7181
H 0.9960 2.7302 2.9538
C -0.0267 2.6988 2.5765
H -0.9600 4.5466 3.3238
H -2.6336 3.3608 1.9582
H 1.7478 -2.0297 -3.2454

Rotational constants (GHz): 0.370, 0.118, 0.110

## CO[C@@]12CCC[C@@H]1[C@H](CCC[C@]1(C(=O)S(C)(=O)=O)CCSC1)ON2, C16H27NO5S2

51
CO[C@@]12CCC[C@@H]1[C@H](CCC[C@]1(C(=O)S(C)(=O)=O)CCSC1)ON2
H 0.6278 -2.5313 -0.2823
H 2.3690 -1.6044 1.3501
H -3.7621 -0.4463 -3.8601
H -0.0002 -1.1129 1.6829
H -5.9102 -2.4338 -0.6408
H -1.7613 -2.0641 0.2691
C -1.3804 0.4676 -2.1237
C 3.9465 0.2736 2.4524
H 4.5097 0.3746 1.5273
C -2.5859 1.1037 -2.8268
O -1.5050 -2.6301 -1.6933
C 1.8084 -0.0040 3.5580
C 4.2107 -1.0655 3.1345
C 2.0084 -0.6104 1.0802
C 0.2032 -1.5328 -0.4100
H -2.3916 0.1540 -0.2235
H 2.5277 -0.3274 0.1618
H -0.6936 1.1981 -1.7018
H 0.1046 0.3214 0.6694
H 4.2372 1.0866 3.1210
C 0.5094 -0.6835 0.8172
H 1.3364 4.3912 0.6231
H -0.8069 -0.1426 -2.8262
H -2.9485 1.9394 -2.2272
C -5.2503 -2.1804 -1.4648
O 3.8829 2.0771 -0.1058
C -3.6675 0.0021 -2.8700
H 2.6224 4.5520 -0.6148
H 3.0576 4.4787 1.1188
H -4.8868 -3.0879 -1.9437
H 0.7589 -0.2766 3.4844
C 2.4224 0.3544 2.2023
H 4.3347 -1.8659 2.4080
N -2.6215 -2.1948 -2.5039
H 5.0996 -1.0231 3.7580
O -4.1813 -1.4384 -0.9049
H -5.8053 -1.5861 -2.1956
O 1.5337 2.5860 2.5714
H 0.6701 -1.0924 -1.2930
O 1.4873 1.9599 -0.7568
H -2.3425 1.4953 -3.8127
C -1.2868 -1.6729 -0.6370
S 2.7540 -1.4276 4.1730
C -2.0336 -0.4280 -1.0727
S 2.5085 2.3988 0.1533
C 2.0609 1.7832 1.8510
H -4.6474 0.3865 -2.5942
C -3.2088 -1.0373 -1.8342
H 1.9000 0.8328 4.2459
H -2.1732 -1.8607 -3.3518
C 2.3587 4.1440 0.3588

Rotational constants (GHz): 0.323, 0.111, 0.092

## CO[C@@]12CCC[C@@H]1[C@@H](/N=N/c1nc(CN)cnc1P(C)C)OCS2, C15H24N5O2PS

48
CO[C@@]12CCC[C@@H]1[C@@H](/N=N/c1nc(CN)cnc1P(C)C)OCS2
S 0.1244 -0.1654 4.4597
H -2.1447 0.5375 4.3308
P -0.3165 3.7589 -1.6986
C -0.4504 4.8908 -3.1297
C -1.3073 -0.2101 -3.6748
H -1.4931 4.9939 -3.4213
H -0.6246 -1.8926 1.6823
C 0.1860 -1.1835 1.8486
O 0.2302 -2.7172 3.6098
H 0.1189 4.5397 -3.9884
H -1.9027 -1.0852 3.6341
O -1.4818 0.5442 2.4284
H -3.5273 -1.7826 -3.5792
H 1.7589 -3.6272 4.6897
C 2.2397 -1.3995 3.1402
H -1.9488 -1.4064 -5.3221
H 1.9468 3.3718 -2.5858
N -2.6574 -2.3004 -3.5765
H 2.5612 -0.3593 3.0638
H 0.6729 -2.5718 5.6327
H -0.0813 5.8666 -2.8134
H 1.7682 -0.5304 0.5196
H 0.4107 0.9742 1.7380
H -1.7334 1.0035 -5.4001
H 2.2659 -3.1805 1.9268
C 0.7296 -3.2837 4.8076
C -1.5056 -0.0707 3.6974
H 1.9253 4.5320 -1.2415
H 0.0964 -4.1381 5.0266
H 1.7714 2.8035 -0.9062
C -1.4094 0.9895 -4.3671
C 1.5146 3.5923 -1.6098
N -0.9261 -0.2200 -2.3902
N -0.2204 0.9885 -0.4809
N -1.1065 2.1706 -3.8174
C -0.6999 2.1699 -2.5466
C 0.7187 -1.4283 3.2836
N -0.8900 0.2416 0.2525
H 2.7546 -1.8463 3.9880
H 3.4594 -1.9841 1.4158
C -0.3725 0.2177 1.6248
C -0.6528 0.9503 -1.8458
H 1.0993 -2.0885 0.0681
C 1.3854 -1.4730 0.9178
H -0.7237 -2.1483 -4.3068
C -1.6329 -1.5463 -4.2888
C 2.4531 -2.1131 1.8091
H -2.3825 -2.3843 -2.6050

Rotational constants (GHz): 0.322, 0.110, 0.094

## CO[C@@]12CCC[C@@H]1[C@@H](/N=N\c1nc(CN)cnc1P(C)C)OCS2, C15H24N5O2PS

48
CO[C@@]12CCC[C@@H]1[C@@H](/N=N\c1nc(CN)cnc1P(C)C)OCS2
N -1.7732 -3.0180 0.5226
H 0.9842 4.3285 -1.2039
C -2.0072 -1.8574 -0.0833
H 1.6048 -1.0171 0.9610
N -1.9195 0.5879 -0.0746
H 1.6455 0.3310 -2.9815
N -1.0124 -0.6229 1.7275
C 0.3673 1.1714 -0.1684
S 3.1763 0.5430 0.0948
H -1.0190 -3.9368 2.2144
O 0.6558 -0.1242 -0.6393
H 0.8174 -1.3304 3.5977
H 3.2011 -0.3895 -2.5054
C 2.7285 0.4630 -2.9984
C 1.8108 -0.6671 -0.0546
C 1.1403 2.1833 -0.9887
C -4.4096 -1.1192 -1.3125
H -0.5941 -0.8225 5.4850
N -1.0509 -0.9618 4.5937
H -3.8437 -3.6967 -2.7934
C 3.3644 3.1388 -0.5454
H 0.5845 1.2643 0.9009
H 2.1060 -1.5020 -0.6841
H -1.1943 -0.0463 4.1862
C -0.1940 -1.7430 3.7054
P -2.7692 -1.8246 -1.7564
O 3.1242 1.6733 -2.3820
H 3.0745 0.5183 -4.0259
H 2.5644 4.8279 0.5908
H 0.1422 3.7177 0.2103
H -5.0424 -1.1512 -2.1989
C 1.0387 3.5981 -0.3966
H -4.2874 -0.0817 -1.0107
C -1.1847 -2.9850 1.7275
H 3.5475 3.7724 -1.4147
C -1.5732 -0.6657 0.5348
N -1.0762 1.4534 -0.3507
H -0.0991 -2.7534 4.1014
C -3.2193 -3.5909 -1.9063
C -0.8194 -1.8015 2.3441
H -3.7554 -3.9522 -1.0306
H 2.3042 3.2466 1.3267
H 0.7359 2.1405 -2.0004
H 4.3227 2.9192 -0.0766
C 2.6708 1.8724 -1.0686
H -2.3226 -4.1916 -2.0396
C 2.3421 3.7841 0.3774
H -4.8872 -1.6823 -0.5108

Rotational constants (GHz): 0.306, 0.146, 0.124